**Computed acidities (gas phase, 298.15 K, from a machine-learned potential, ±2 kJ/mol)**

ONc1nccnn1:

ion formed: atom, deprotonation enthalpy (kJ/mol)
O[N-]c1nccnn1: N, 1420
[O-]Nc1nccnn1: O, 1464

CC(=O)Oc1nccc(C2CC2)n1:

[CH2-]C(=O)Oc1nccc(C2CC2)n1: C, 1509